**Geometry and vibrations of O=C(OCc1ccccc1)c1cccc(F)c1, C14H11FO2 (calculated, gas phase, Å, at the energy minimum)**

Frequencies (harmonic, cm-1): 16, 25, 36, 79, 126, 136, 187, 244, 247, 295, 361, 375, 411, 418, 443, 482, 510, 535, 542, 613, 629, 678, 687, 710, 768, 771, 794, 821, 840, 863, 913, 919, 935, 943, 990, 992, 1002, 1005, 1010, 1020, 1020, 1051, 1090, 1108, 1120, 1171, 1175, 1200, 1231, 1247, 1288, 1300, 1326, 1340, 1342, 1368, 1410, 1475, 1491, 1497, 1526, 1535, 1635, 1642, 1656, 1660, 1775, 3092, 3153, 3172, 3184, 3194, 3199, 3203, 3210, 3216, 3223, 3235
Zero-point energy: 136.0 kcal/mol
Entropy at 298.15 K (vibrations below 60 cm^-1 counted as 60): 493.7 J/(mol K)
Rotational constants (GHz): 0.969, 0.223, 0.206

28
C14H11FO2
O -0.541 0.013 2.002
C -0.998 -0.090 0.890
O -0.976 0.891 -0.025
C -0.307 2.109 0.376
C 1.162 2.039 0.086
C 1.640 2.410 -1.170
C 2.996 2.328 -1.462
C 3.886 1.874 -0.495
C 3.417 1.504 0.760
C 2.060 1.586 1.052
C -1.661 -1.320 0.377
C -1.801 -2.398 1.248
C -2.410 -3.566 0.810
C -2.879 -3.667 -0.496
C -2.724 -2.581 -1.339
F -3.172 -2.676 -2.601
C -2.124 -1.404 -0.935
H -0.785 2.881 -0.220
H -0.497 2.280 1.432
H 0.945 2.765 -1.921
H 3.357 2.620 -2.438
H 4.942 1.811 -0.719
H 4.107 1.151 1.513
H 1.687 1.289 2.022
H -1.428 -2.302 2.257
H -2.521 -4.403 1.483
H -3.355 -4.564 -0.863
H -2.020 -0.580 -1.623